Vibrations, computed (gas phase, harmonic)

**CC(C)c1ccc2c(ccc3ncccc32)c1, C16H15N**

Frequencies (harmonic, cm-1): 36, 55, 99, 139, 140, 221, 228, 246, 251, 252, 290, 385, 393, 400, 443, 451, 511, 519, 543, 550, 562, 594, 653, 676, 737, 740, 780, 784, 818, 838, 854, 877, 895, 910, 933, 957, 963, 973, 978, 992, 996, 1012, 1066, 1074, 1113, 1139, 1162, 1170, 1184, 1196, 1221, 1260, 1269, 1296, 1333, 1335, 1350, 1352, 1396, 1402, 1419, 1421, 1432, 1474, 1493, 1496, 1497, 1509, 1517, 1526, 1566, 1621, 1634, 1654, 1673, 3032, 3034, 3036, 3105, 3111, 3117, 3118, 3160, 3167, 3175, 3176, 3193, 3203, 3209, 3214
Zero-point energy: 699.7 kJ/mol
Entropy at 298.15 K (vibrations below 60 cm^-1 counted as 60): 483.6 J/(mol K)
Rotational constants (GHz): 1.357, 0.251, 0.222

**CC(C)c1ccc2ccc(S(=O)(=O)c3cccnn3)cc2c1, C17H16N2O2S**

Frequencies (harmonic, cm-1): 18, 28, 36, 48, 88, 104, 107, 154, 188, 194, 212, 222, 233, 257, 285, 298, 309, 328, 358, 369, 374, 427, 429, 451, 485, 506, 547, 551, 567, 623, 632, 634, 662, 670, 712, 761, 763, 779, 787, 810, 824, 861, 888, 890, 932, 938, 955, 970, 974, 975, 980, 990, 1020, 1026, 1062, 1063, 1088, 1101, 1139, 1146, 1157, 1167, 1173, 1181, 1195, 1210, 1226, 1235, 1277, 1288, 1335, 1350, 1371, 1381, 1403, 1404, 1410, 1422, 1425, 1455, 1461, 1488, 1493, 1498, 1510, 1516, 1547, 1596, 1606, 1617, 1640, 1678, 3032, 3034, 3037, 3105, 3111, 3117, 3119, 3164, 3173, 3184, 3190, 3195, 3197, 3212, 3225, 3226
Zero-point energy: 782.7 kJ/mol
Entropy at 298.15 K (vibrations below 60 cm^-1 counted as 60): 591.1 J/(mol K)
Rotational constants (GHz): 0.564, 0.121, 0.119

**CC(C)c1ccc2cccc(NS(=O)(=O)C3CCCCCC3)c2c1, C20H27NO2S**

Frequencies (harmonic, cm-1): 16, 26, 38, 48, 61, 83, 95, 122, 164, 166, 175, 182, 203, 224, 231, 233, 246, 263, 275, 300, 316, 338, 355, 382, 393, 413, 427, 433, 447, 481, 501, 509, 521, 541, 546, 556, 578, 616, 642, 693, 695, 737, 758, 766, 776, 791, 802, 843, 851, 855, 863, 882, 885, 888, 914, 931, 932, 942, 948, 974, 979, 983, 992, 1030, 1035, 1054, 1060, 1064, 1079, 1105, 1138, 1139, 1148, 1166, 1185, 1185, 1187, 1192, 1221, 1229, 1236, 1245, 1269, 1277, 1278, 1290, 1309, 1326, 1327, 1331, 1344, 1349, 1370, 1384, 1388, 1392, 1396, 1402, 1404, 1407, 1411, 1417, 1426, 1439, 1484, 1487, 1489, 1492, 1494, 1497, 1500, 1501, 1509, 1510, 1515, 1518, 1553, 1624, 1646, 1678, 3020, 3022, 3024, 3028, 3030, 3032, 3035, 3036, 3044, 3056, 3064, 3072, 3074, 3080, 3098, 3103, 3106, 3111, 3113, 3119, 3165, 3172, 3181, 3190, 3202, 3222, 3612
Zero-point energy: 1154.2 kJ/mol
Entropy at 298.15 K (vibrations below 60 cm^-1 counted as 60): 650.8 J/(mol K)
Rotational constants (GHz): 0.295, 0.168, 0.144